Computed effects of one substituent (gas phase, 298.15 K, ±0.5 kcal/mol)

**Bond dissociation enthalpy**

| substituent | molecule | product | bond dissociation enthalpy (kcal/mol) |
| --- | --- | --- | --- |
| cyano | CC(=O)c1cc(C#N)[nH]n1 | CC(=O)c1[c]c(C#N)[nH]n1 + [H] | 123.4 |
| phenyl | CC(=O)c1cc(-c2ccccc2)[nH]n1 | CC(=O)c1[c]c(-c2ccccc2)[nH]n1 + [H] | 121.8 |
| hydroxy | CC(=O)c1cc(O)[nH]n1 | CC(=O)c1[c]c(O)[nH]n1 + [H] | 122.5 |
| 4-aminophenyl | CC(=O)c1cc(-c2ccc(N)cc2)[nH]n1 | CC(=O)c1[c]c(-c2ccc(N)cc2)[nH]n1 + [H] | 121.8 |
| acetamido | CC(=O)Nc1cc(C(C)=O)n[nH]1 | CC(=O)Nc1[c]c(C(C)=O)n[nH]1 + [H] | 122.3 |
| cyclopropyl | CC(=O)c1cc(C2CC2)[nH]n1 | CC(=O)c1[c]c(C2CC2)[nH]n1 + [H] | 121.7 |
| H | CC(=O)c1cc[nH]n1 | CC(=O)c1[c]c[nH]n1 + [H] | 122.2 |
| trimethylsilyl | CC(=O)c1cc([Si](C)(C)C)[nH]n1 | CC(=O)c1[c]c([Si](C)(C)C)[nH]n1 + [H] | 121.3 |
| acetyl | CC(=O)c1cc(C(C)=O)[nH]n1 | CC(=O)c1[c]c(C(C)=O)[nH]n1 + [H] | 122.0 |
| mercapto | CC(=O)c1cc(S)[nH]n1 | CC(=O)c1[c]c(S)[nH]n1 + [H] | 122.6 |
| amino | CC(=O)c1cc(N)[nH]n1 | CC(=O)c1[c]c(N)[nH]n1 + [H] | 122.2 |

| substituent | molecule | product | bond dissociation enthalpy (kcal/mol) |
| --- | --- | --- | --- |
| acetoxy | CC(=O)OOC(=O)CC(=O)O | CC(=O)OOC(=O)CC([O])=O + [H] | 111.1 |
| isopropenyl | C=C(C)OC(=O)CC(=O)O | C=C(C)OC(=O)CC([O])=O + [H] | 110.7 |
| fluoro | O=C(O)CC(=O)OF | [O]C(=O)CC(=O)OF + [H] | 111.7 |
| dimethylphosphino | CP(C)OC(=O)CC(=O)O | CP(C)OC(=O)CC([O])=O + [H] | 110.9 |
| ethyl | CCOC(=O)CC(=O)O | CCOC(=O)CC([O])=O + [H] | 111.0 |
| 4-pyridyl | O=C(O)CC(=O)Oc1ccncc1 | [O]C(=O)CC(=O)Oc1ccncc1 + [H] | 111.3 |
| nitro | O=C(O)CC(=O)O[N+](=O)[O-] | [O]C(=O)CC(=O)O[N+](=O)[O-] + [H] | 111.6 |
| dimethylamino | CN(C)OC(=O)CC(=O)O | CN(C)OC(=O)CC([O])=O + [H] | 110.3 |
| 4-(trifluoromethyl)phenyl | O=C(O)CC(=O)Oc1ccc(C(F)(F)F)cc1 | [O]C(=O)CC(=O)Oc1ccc(C(F)(F)F)cc1 + [H] | 111.4 |
| 4-chlorophenyl | O=C(O)CC(=O)Oc1ccc(Cl)cc1 | [O]C(=O)CC(=O)Oc1ccc(Cl)cc1 + [H] | 111.1 |
| 4-methylphenyl | Cc1ccc(OC(=O)CC(=O)O)cc1 | Cc1ccc(OC(=O)CC([O])=O)cc1 + [H] | 110.8 |
| 4-methoxyphenyl | COc1ccc(OC(=O)CC(=O)O)cc1 | COc1ccc(OC(=O)CC([O])=O)cc1 + [H] | 110.9 |
| mercapto | O=C(O)CC(=O)OS | [O]C(=O)CC(=O)OS + [H] | 111.0 |
| acetamido | CC(=O)NOC(=O)CC(=O)O | CC(=O)NOC(=O)CC([O])=O + [H] | 111.6 |
| 4-nitrophenyl | O=C(O)CC(=O)Oc1ccc([N+](=O)[O-])cc1 | [O]C(=O)CC(=O)Oc1ccc([N+](=O)[O-])cc1 + [H] | 111.6 |
| 2-oxopropyl | CC(=O)COC(=O)CC(=O)O | CC(=O)COC(=O)CC([O])=O + [H] | 111.1 |
| H | malonic acid, O=C(O)CC(=O)O | [O]C(=O)CC(=O)O + [H] | 111.2 |
| methoxymethyl | COCOC(=O)CC(=O)O | COCOC(=O)CC([O])=O + [H] | 110.6 |
| trimethylsilyl | C[Si](C)(C)OC(=O)CC(=O)O | C[Si](C)(C)OC(=O)CC([O])=O + [H] | 110.3 |
| phenoxy | O=C(O)CC(=O)OOc1ccccc1 | [O]C(=O)CC(=O)OOc1ccccc1 + [H] | 111.6 |

**Proton affinity**

| substituent | molecule | product | proton affinity (kcal/mol) |
| --- | --- | --- | --- |
| mercapto | O=C(CS)NCCO | OCCNC(=[OH+])CS | 216.7 |
| chloro | O=C(CCl)NCCO | OCCNC(=[OH+])CCl | 210.3 |
| formyl | O=CCC(=O)NCCO | O=CCC(=[OH+])NCCO | 217.2 |
| dimethylamino | CN(C)CC(=O)NCCO | CN(C)CC(=[OH+])NCCO | 225.3 |
| methylsulfonyl | CS(=O)(=O)CC(=O)NCCO | CS(=O)(=O)CC(=[OH+])NCCO | 215.3 |
| hydroperoxy | O=C(COO)NCCO | OCCNC(=[OH+])COO | 220.3 |
| amino | NCC(=O)NCCO | NCC(=[OH+])NCCO | 225.2 |
| ethynyl | C#CCC(=O)NCCO | C#CCC(=[OH+])NCCO | 219.8 |
| phenyl | O=C(Cc1ccccc1)NCCO | OCCNC(=[OH+])Cc1ccccc1 | 224.6 |
| carbamoyl | NC(=O)CC(=O)NCCO | NC(=O)CC(=[OH+])NCCO | 224.1 |
| bromo | O=C(CBr)NCCO | OCCNC(=[OH+])CBr | 211.1 |
| carboxy | O=C(O)CC(=O)NCCO | O=C(O)CC(=[OH+])NCCO | 218.7 |
| isopropyl | CC(C)CC(=O)NCCO | CC(C)CC(=[OH+])NCCO | 222.1 |
| fluoro | O=C(CF)NCCO | OCCNC(=[OH+])CF | 215.2 |
| ethyl | CCCC(=O)NCCO | CCCC(=[OH+])NCCO | 222.2 |
| 4-methylphenyl | Cc1ccc(CC(=O)NCCO)cc1 | Cc1ccc(CC(=[OH+])NCCO)cc1 | 222.0 |
| aminomethyl | NCCC(=O)NCCO | NCCC(=[OH+])NCCO | 232.6 |
| nitro | O=C(C[N+](=O)[O-])NCCO | O=[N+]([O-])CC(=[OH+])NCCO | 211.6 |
| methylthio | CSCC(=O)NCCO | CSCC(=[OH+])NCCO | 217.1 |
| oxiranyl | O=C(CC1CO1)NCCO | OCCNC(=[OH+])CC1CO1 | 222.4 |